# Calculated enthalpies of isomers (isolated molecules, 298.15 K)

## C5H7O2P (±0.4 kcal/mol)

isomer	relative enthalpy (kcal/mol)
O[P@@H]Cc1ccco1	0.0
C#C[P@@H]CCC(=O)O	23.0

## C6H11N3O4 (±0.6 kcal/mol)

isomer	relative enthalpy (kcal/mol)
CC(=O)NCNC(=O)NCC(=O)O	0.0
CC(=O)NCNC(=O)[C@@H](N)C(=O)O	3.1
CC(=O)N[C@@H](N)C(=O)NCC(=O)O	3.6
COC(=O)CNC(=O)NCC(N)=O	9.2
CC(=O)NN[C@@H](NC(C)=O)C(=O)O	29.2
CC(=O)NCC(=O)N(C)C[N+](=O)[O-]	87.0
COC(=O)N1CCN([N+](=O)[O-])CC1	109.8
CC(=O)N[C@@H]1CN([N+](=O)[O-])CCO1	113.0
CC(=O)NN1CCO[C@@H]([N+](=O)[O-])C1	124.8
CC(=O)ON1CCN([N+](=O)[O-])CC1	145.7

## C8H20N4 (±0.2 kcal/mol)

isomer	relative enthalpy (kcal/mol)
CC(C)(C)[C@@H]1CCN[C@H](NN)N1	0.0
CC(C)(C)[C@@H]1CCN[C@@H](NN)N1	2.4